Calculated positions (Å), molecules relaxed and distorted. Atoms in the order of the SMILES, hydrogens last

# N#Cc1ccc([C@H]2NC(=O)[C@@H]2N)cc1

2.19 eV higher:
23
positions
N -5.58 0.23 0.43
C -4.43 0.23 0.27
C -3.01 0.24 0.08
C -2.45 -0.48 -0.98
C -1.07 -0.46 -1.17
C -0.25 0.27 -0.31
C 1.23 0.23 -0.51
N 2.01 1.30 0.13
C 2.92 0.45 0.73
O 3.97 0.63 1.27
C 2.23 -0.67 0.09
N 2.64 -1.89 -0.35
C -0.82 0.98 0.75
C -2.19 0.97 0.94
H -3.08 -1.04 -1.64
H -0.64 -1.01 -1.99
H 1.47 0.10 -1.57
H 2.14 2.26 -0.15
H 1.47 -1.13 1.19
H 3.02 -2.56 0.31
H 3.40 -1.60 -0.94
H -0.18 1.55 1.41
H -2.64 1.52 1.76

Relaxed:
23
positions
N -5.58 0.23 0.43
C -4.43 0.23 0.27
C -3.01 0.24 0.08
C -2.45 -0.48 -0.98
C -1.07 -0.46 -1.17
C -0.25 0.27 -0.31
C 1.23 0.23 -0.51
N 2.01 1.30 0.13
C 2.92 0.45 0.73
O 3.97 0.63 1.27
C 2.06 -0.78 0.35
N 2.64 -1.89 -0.35
C -0.82 0.98 0.75
C -2.19 0.97 0.94
H -3.08 -1.04 -1.64
H -0.64 -1.01 -1.99
H 1.47 0.10 -1.57
H 2.14 2.26 -0.15
H 1.47 -1.13 1.19
H 3.02 -2.56 0.31
H 3.40 -1.60 -0.94
H -0.18 1.55 1.41
H -2.64 1.52 1.76

# N#Cc1ccc(CCC(F)(F)F)cc1

1.91 eV higher:
22
positions
N 2.43 4.95 0.93
C 1.77 3.91 0.66
C 1.04 2.71 0.39
C 0.59 1.96 1.56
C -0.11 0.83 1.27
C -0.38 0.38 -0.01
C -1.12 -0.91 -0.29
C -0.20 -2.18 -0.36
C -0.82 -3.45 -0.51
F 0.03 -4.41 -0.52
F -1.52 -3.44 -1.68
F -1.76 -3.74 0.49
C 0.07 1.11 -1.11
C 0.87 2.31 -0.83
H 0.78 2.25 2.63
H -0.47 0.20 2.15
H -1.65 -0.91 -1.14
H -1.87 -1.14 0.54
H 0.54 -1.92 -1.10
H 0.41 -2.26 0.63
H -0.02 0.85 -2.08
H 1.25 2.84 -1.63

Relaxed:
22
positions
N 2.38 4.90 0.89
C 1.80 3.92 0.70
C 1.08 2.70 0.46
C 0.59 1.96 1.54
C -0.12 0.80 1.30
C -0.36 0.35 0.00
C -1.10 -0.93 -0.24
C -0.14 -2.11 -0.29
C -0.84 -3.42 -0.52
F 0.02 -4.44 -0.57
F -1.52 -3.42 -1.68
F -1.73 -3.69 0.45
C 0.13 1.11 -1.06
C 0.85 2.27 -0.84
H 0.77 2.30 2.55
H -0.50 0.22 2.14
H -1.65 -0.87 -1.18
H -1.83 -1.09 0.55
H 0.59 -1.99 -1.09
H 0.41 -2.20 0.65
H -0.05 0.78 -2.08
H 1.22 2.86 -1.67

# C=CC[C@H](C=C)N=O

Relaxed:
17
positions
C 0.76 -2.47 0.91
C 0.91 -1.27 0.36
C 0.52 0.01 1.02
C -0.55 0.76 0.22
C -0.06 1.24 -1.10
C -0.61 0.89 -2.26
N -0.88 1.98 1.03
O -2.00 1.98 1.48
H 0.33 -2.58 1.90
H 1.06 -3.37 0.39
H 1.34 -1.19 -0.64
H 0.13 -0.19 2.02
H 1.38 0.67 1.13
H -1.46 0.16 0.12
H 0.80 1.90 -1.08
H -0.21 1.24 -3.20
H -1.47 0.23 -2.30

3.38 eV higher:
17
positions
C 0.76 -2.44 0.97
C 0.93 -1.11 0.35
C 0.39 0.00 0.99
C -0.66 0.80 0.27
C -0.05 1.02 -1.20
C -0.63 0.92 -2.31
N -0.90 2.00 1.02
O -1.96 1.96 1.50
H 0.34 -2.67 1.83
H 1.15 -3.34 0.25
H 1.29 -1.26 -0.68
H 0.18 -0.20 1.96
H 1.45 0.67 1.12
H -1.45 -0.03 0.12
H 0.84 1.67 -1.14
H -0.08 1.28 -3.27
H -1.41 0.24 -2.24

# C#CC/C=C(\O)CC=O

0.16 eV higher:
17
positions
C -1.43 -0.70 2.81
C -1.66 -0.77 1.63
C -1.97 -0.77 0.17
C -0.76 -0.36 -0.70
C 0.20 0.49 -0.39
O 0.39 1.13 0.77
C 1.26 0.88 -1.34
C 2.60 0.23 -1.02
O 3.34 -0.30 -1.79
H -1.24 -0.68 3.86
H -2.81 -0.14 -0.02
H -2.22 -1.80 -0.09
H -0.79 -0.76 -1.68
H -0.24 0.82 1.43
H 1.41 1.93 -1.32
H 1.01 0.57 -2.38
H 2.85 0.28 0.09

Relaxed:
17
positions
C -1.43 -0.73 2.79
C -1.67 -0.75 1.61
C -1.94 -0.76 0.17
C -0.79 -0.35 -0.71
C 0.20 0.50 -0.40
O 0.39 1.13 0.79
C 1.28 0.86 -1.37
C 2.60 0.23 -0.98
O 3.35 -0.29 -1.77
H -1.22 -0.72 3.84
H -2.81 -0.13 -0.01
H -2.24 -1.78 -0.10
H -0.79 -0.75 -1.71
H -0.21 0.75 1.45
H 1.42 1.95 -1.34
H 1.04 0.57 -2.38
H 2.84 0.26 0.10

# N#Cc1ccc(COC(=O)/C=C/C(F)(F)F)cc1

Relaxed:
26
positions
N 5.85 0.86 1.51
C 4.73 1.03 1.27
C 3.34 1.24 0.97
C 2.45 1.49 2.02
C 1.11 1.70 1.73
C 0.65 1.65 0.41
C -0.81 1.85 0.12
O -1.54 0.62 0.32
C -1.56 -0.21 -0.73
O -1.05 0.02 -1.79
C -2.31 -1.45 -0.39
C -2.50 -2.37 -1.33
C -3.26 -3.63 -1.08
F -3.64 -3.76 0.19
F -4.36 -3.68 -1.83
F -2.51 -4.70 -1.39
C 1.55 1.40 -0.62
C 2.90 1.20 -0.35
H 2.81 1.53 3.03
H 0.41 1.90 2.53
H -1.26 2.55 0.83
H -0.97 2.20 -0.90
H -2.69 -1.56 0.61
H -2.12 -2.24 -2.33
H 1.19 1.35 -1.64
H 3.60 1.00 -1.14

0.84 eV higher:
26
positions
N 5.85 0.86 1.51
C 4.73 1.03 1.27
C 3.34 1.24 0.97
C 2.45 1.49 2.02
C 1.11 1.70 1.73
C 0.65 1.65 0.41
C -0.81 1.85 0.12
O -1.54 0.62 0.32
C -1.56 -0.21 -0.73
O -1.05 0.02 -1.79
C -2.31 -1.45 -0.39
C -2.50 -2.37 -1.33
C -3.26 -3.63 -1.08
F -3.64 -3.76 0.19
F -4.36 -3.68 -1.83
F -2.36 -4.91 -1.45
C 1.55 1.40 -0.62
C 2.90 1.20 -0.35
H 2.81 1.53 3.03
H 0.41 1.90 2.53
H -1.26 2.55 0.83
H -0.97 2.20 -0.90
H -2.69 -1.56 0.61
H -2.12 -2.24 -2.33
H 1.19 1.35 -1.64
H 3.60 1.00 -1.14

# O=C(CCCl)C(=O)C[C@H]1CO1

1.39 eV higher:
20
positions
O -0.59 1.48 1.15
C -0.03 0.42 0.99
C -0.43 -0.86 1.67
C -1.66 -0.67 2.52
Cl -2.14 -2.21 3.27
C 1.19 0.33 0.06
O 2.16 -0.72 0.24
C 1.25 1.36 -1.04
C 0.37 0.88 -2.17
C 0.42 -0.51 -2.63
O -0.65 -0.06 -1.78
H -0.59 -1.61 0.91
H 0.42 -1.21 2.27
H -2.50 -0.33 1.93
H -1.49 0.04 3.32
H 2.28 1.47 -1.37
H 0.88 2.31 -0.66
H 0.03 1.63 -2.86
H 1.12 -1.19 -2.16
H 0.12 -0.74 -3.64

Relaxed:
20
positions
O -0.59 1.48 1.15
C -0.03 0.42 0.99
C -0.43 -0.86 1.67
C -1.66 -0.67 2.52
Cl -2.14 -2.21 3.27
C 1.19 0.33 0.06
O 2.00 -0.55 0.21
C 1.25 1.36 -1.04
C 0.37 0.88 -2.17
C 0.42 -0.51 -2.63
O -0.65 -0.06 -1.78
H -0.59 -1.61 0.91
H 0.42 -1.21 2.27
H -2.50 -0.33 1.93
H -1.49 0.04 3.32
H 2.28 1.47 -1.37
H 0.88 2.31 -0.66
H 0.03 1.63 -2.86
H 1.12 -1.19 -2.16
H 0.12 -0.74 -3.64